Acidities (calculated, isolated molecules, 298.15 K, machine-learned potential, ±0.02 eV):

**CC(C)(C)N1CCC(O)CC1**

{"ion_formed": "CC(C)(C)N1CCC([O-])CC1", "atom": "O", "deprotonation_enthalpy_ev": 16.179}

**CC(C)(C)N1CCC([N+](=O)[O-])CC1**

{"ion_formed": "CC(C)(C)N1CC[C-]([N+](=O)[O-])CC1", "atom": "C", "deprotonation_enthalpy_ev": 15.458}

**CC(C)C1CCN(C(=O)O)CC1**

{"ion_formed": "CC(C)C1CCN(C(=O)[O-])CC1", "atom": "O", "deprotonation_enthalpy_ev": 14.968}